## Conformers, computed (gas phase, atoms numbered as in the SMILES, hydrogens last, ±0.4 kJ/mol)

### COc1ccc(CC[C@H](Br)C(F)F)cc1

conformer: shape | energy above the lowest (kJ/mol)
1: C1-O2-C3-C4 1°; C5-C6-C7-C8 -73°; C6-C7-C8-C9 -57°; C7-C8-C9-Br10 -67°; C8-C9-C11-F12 52° | 0.00
2: C1-O2-C3-C4 180°; C5-C6-C7-C8 -87°; C6-C7-C8-C9 -178°; C7-C8-C9-Br10 -68°; C8-C9-C11-F12 -66° | 5.50
3: C1-O2-C3-C4 179°; C5-C6-C7-C8 65°; C6-C7-C8-C9 59°; C7-C8-C9-Br10 51°; C8-C9-C11-F12 -169° | 5.70
4: C1-O2-C3-C4 -1°; C5-C6-C7-C8 -112°; C6-C7-C8-C9 61°; C7-C8-C9-Br10 -169°; C8-C9-C11-F12 -73° | 6.43
5: C1-O2-C3-C4 -179°; C5-C6-C7-C8 -111°; C6-C7-C8-C9 61°; C7-C8-C9-Br10 -169°; C8-C9-C11-F12 -72° | 6.95

### CCC[C@H](N)c1ccccc1

1: C1-C2-C3-C4 179°; C2-C3-C4-N5 -178°; C3-C4-N5-H20 60°; C3-C4-C6-C7 -107° | 0.00
2: C1-C2-C3-C4 -176°; C2-C3-C4-N5 -63°; C3-C4-N5-H20 -178°; C3-C4-C6-C7 79° | 1.31

### C[C@H]([C@H]1C[C@H]2COCS[C@H]2CCS1)n1nc2cccnc2n1

1: C1-C2-C3-C4 167°; C1-C2-N14-N15 -138°; C4 on C5 axial; C11 on C10 equatorial | 0.00
2: C1-C2-C3-C4 63°; C1-C2-N14-N15 -129°; C4 on C5 axial; C11 on C10 equatorial | 0.86
3: C1-C2-C3-C4 -52°; C1-C2-N14-N15 -149° | 7.45
4: C1-C2-C3-C4 -56°; C1-C2-N14-N15 -162° | 7.78
5: C1-C2-C3-C4 -49°; C1-C2-N14-N15 -144° | 8.91

### C[C@H]([C@H]1C[C@H]2COCS[C@@H]2CCS1)n1nc2cccnc2n1

1: C1-C2-C3-C4 -58°; C1-C2-N14-N15 -151°; C4 on C5 equatorial; C11 on C10 equatorial | 0.00
2: C1-C2-C3-C4 -58°; C1-C2-N14-N15 -151°; C4 on C5 equatorial; C11 on C10 equatorial | 0.02
3: C1-C2-C3-C4 170°; C1-C2-N14-N15 -146°; C4 on C5 equatorial; C11 on C10 equatorial | 1.92
4: C1-C2-C3-C4 -174°; C1-C2-N14-N15 -125°; C4 on C5 equatorial; C11 on C10 equatorial | 2.00
5: C1-C2-C3-C4 58°; C1-C2-N14-N15 73°; C4 on C5 equatorial; C11 on C10 equatorial | 4.21

### C[C@H]([C@H]1C[C@@H]2COCS[C@@H]2CCS1)n1nc2cccnc2n1

1: C1-C2-C3-C4 179°; C1-C2-N14-N15 43°; C4 on C5 axial; C11 on C10 equatorial | 0.00
2: C1-C2-C3-C4 180°; C1-C2-N14-N15 -138°; C4 on C5 axial; C11 on C10 equatorial | 1.89
3: C1-C2-C3-C4 59°; C1-C2-N14-N15 -112°; C4 on C5 axial; C11 on C10 equatorial | 4.78
4: C1-C2-C3-C4 -53°; C1-C2-N14-N15 -147°; C4 on C5 axial; C11 on C10 equatorial | 4.95
5: C1-C2-C3-C4 -176°; C1-C2-N14-N15 -120°; C4 on C5 equatorial; C11 on C10 axial | 8.24

### CC(C)[C@H]1CC(=O)N(N)C1

1: C1-C2-C4-C5 -176°; C6-N8-N9-H21 11° | 0.00
2: C1-C2-C4-C5 -62°; C6-N8-N9-H21 -19° | 5.64
3: C1-C2-C4-C5 68°; C6-N8-N9-H21 -18° | 5.67
4: C1-C2-C4-C5 -59°; C6-N8-N9-H21 -102° | 6.59
5: C1-C2-C4-C5 -60°; C6-N8-N9-H21 12° | 6.96